## Computed bond dissociation enthalpy by substituent (gas phase, 298.15 K, machine-learned potential, ±3 kJ/mol)

substituent: molecule, product, bond dissociation enthalpy (kJ/mol)
- vinyl: C=CC1CCN(F)C(=O)C1, C=C[C]1CCN(F)C(=O)C1 + [H], 352.5
- formyl: O=CC1CCN(F)C(=O)C1, O=C[C]1CCN(F)C(=O)C1 + [H], 366.2
- ethynyl: C#CC1CCN(F)C(=O)C1, C#C[C]1CCN(F)C(=O)C1 + [H], 366.5
- phenyl: O=C1CC(c2ccccc2)CCN1F, O=C1C[C](c2ccccc2)CCN1F + [H], 370.6
- acetyl: CC(=O)C1CCN(F)C(=O)C1, CC(=O)[C]1CCN(F)C(=O)C1 + [H], 373.7
- cyano: N#CC1CCN(F)C(=O)C1, N#C[C]1CCN(F)C(=O)C1 + [H], 380.1
- dimethylamino: CN(C)C1CCN(F)C(=O)C1, CN(C)[C]1CCN(F)C(=O)C1 + [H], 381.9
- carboxy: O=C(O)C1CCN(F)C(=O)C1, O=C(O)[C]1CCN(F)C(=O)C1 + [H], 381.9
- methoxycarbonyl: COC(=O)C1CCN(F)C(=O)C1, COC(=O)[C]1CCN(F)C(=O)C1 + [H], 382.8
- amino: NC1CCN(F)C(=O)C1, N[C]1CCN(F)C(=O)C1 + [H], 383.1
- methylthio: CSC1CCN(F)C(=O)C1, CS[C]1CCN(F)C(=O)C1 + [H], 385.3
- mercapto: O=C1CC(S)CCN1F, O=C1C[C](S)CCN1F + [H], 389.2
- carbamoyl: NC(=O)C1CCN(F)C(=O)C1, NC(=O)[C]1CCN(F)C(=O)C1 + [H], 390.8
- nitro: O=C1CC([N+](=O)[O-])CCN1F, O=C1C[C]([N+](=O)[O-])CCN1F + [H], 397.2
- hydroxy: O=C1CC(O)CCN1F, O=C1C[C](O)CCN1F + [H], 398.8
- acetamido: CC(=O)NC1CCN(F)C(=O)C1, CC(=O)N[C]1CCN(F)C(=O)C1 + [H], 399.6
- methoxy: COC1CCN(F)C(=O)C1, CO[C]1CCN(F)C(=O)C1 + [H], 402.6
- cyclopropyl: O=C1CC(C2CC2)CCN1F, O=C1C[C](C2CC2)CCN1F + [H], 403.3
- chloro: O=C1CC(Cl)CCN1F, O=C1C[C](Cl)CCN1F + [H], 405.1
- isopropyl: CC(C)C1CCN(F)C(=O)C1, CC(C)[C]1CCN(F)C(=O)C1 + [H], 407.1
- methyl: CC1CCN(F)C(=O)C1, C[C]1CCN(F)C(=O)C1 + [H], 407.5
- tert-butyl: CC(C)(C)C1CCN(F)C(=O)C1, CC(C)(C)[C]1CCN(F)C(=O)C1 + [H], 407.8
- bromo: O=C1CC(Br)CCN1F, O=C1C[C](Br)CCN1F + [H], 408.8
- aminomethyl: NCC1CCN(F)C(=O)C1, NC[C]1CCN(F)C(=O)C1 + [H], 408.9
- benzyl: O=C1CC(Cc2ccccc2)CCN1F, O=C1C[C](Cc2ccccc2)CCN1F + [H], 409.1
- ethyl: CCC1CCN(F)C(=O)C1, CC[C]1CCN(F)C(=O)C1 + [H], 409.2
- hydroxymethyl: O=C1CC(CO)CCN1F, O=C1C[C](CO)CCN1F + [H], 411.0
- methylsulfonyl: CS(=O)(=O)C1CCN(F)C(=O)C1, CS(=O)(=O)[C]1CCN(F)C(=O)C1 + [H], 412.0
- H: O=C1CCCCN1F, O=C1C[CH]CCN1F + [H], 415.6
- fluoro: O=C1CC(F)CCN1F, O=C1C[C](F)CCN1F + [H], 416.3
- trifluoromethyl: O=C1CC(C(F)(F)F)CCN1F, O=C1C[C](C(F)(F)F)CCN1F + [H], 418.3
- acetoxy: CC(=O)OC1CCN(F)C(=O)C1, CC(=O)O[C]1CCN(F)C(=O)C1 + [H], 418.7

- vinyl: C=CCNC(=O)c1cccc(C(C)C)c1, C=C[CH]NC(=O)c1cccc(C(C)C)c1 + [H], 330.9
- formyl: CC(C)c1cccc(C(=O)NCC=O)c1, CC(C)c1cccc(C(=O)N[CH]C=O)c1 + [H], 332.1
- acetyl: CC(=O)CNC(=O)c1cccc(C(C)C)c1, CC(=O)[CH]NC(=O)c1cccc(C(C)C)c1 + [H], 339.1
- ethynyl: C#CCNC(=O)c1cccc(C(C)C)c1, C#C[CH]NC(=O)c1cccc(C(C)C)c1 + [H], 343.0
- carboxy: CC(C)c1cccc(C(=O)NCC(=O)O)c1, CC(C)c1cccc(C(=O)N[CH]C(=O)O)c1 + [H], 348.2
- methoxycarbonyl: COC(=O)CNC(=O)c1cccc(C(C)C)c1, COC(=O)[CH]NC(=O)c1cccc(C(C)C)c1 + [H], 350.3
- cyano: CC(C)c1cccc(C(=O)NCC#N)c1, CC(C)c1cccc(C(=O)N[CH]C#N)c1 + [H], 351.7
- carbamoyl: CC(C)c1cccc(C(=O)NCC(N)=O)c1, CC(C)c1cccc(C(=O)N[CH]C(N)=O)c1 + [H], 353.6
- nitro: CC(C)c1cccc(C(=O)NC[N+](=O)[O-])c1, CC(C)c1cccc(C(=O)N[CH][N+](=O)[O-])c1 + [H], 365.3
- acetamido: CC(=O)NCNC(=O)c1cccc(C(C)C)c1, CC(=O)N[CH]NC(=O)c1cccc(C(C)C)c1 + [H], 381.1
- methylthio: CSCNC(=O)c1cccc(C(C)C)c1, CS[CH]NC(=O)c1cccc(C(C)C)c1 + [H], 381.8
- cyclopropyl: CC(C)c1cccc(C(=O)NCC2CC2)c1, CC(C)c1cccc(C(=O)N[CH]C2CC2)c1 + [H], 383.4
- aminomethyl: CC(C)c1cccc(C(=O)NCCN)c1, CC(C)c1cccc(C(=O)N[CH]CN)c1 + [H], 383.8
- mercapto: CC(C)c1cccc(C(=O)NCS)c1, CC(C)c1cccc(C(=O)N[CH]S)c1 + [H], 384.4
- dimethylamino: CC(C)c1cccc(C(=O)NCN(C)C)c1, CC(C)c1cccc(C(=O)N[CH]N(C)C)c1 + [H], 386.7
- hydroxy: CC(C)c1cccc(C(=O)NCO)c1, CC(C)c1cccc(C(=O)N[CH]O)c1 + [H], 387.5
- methyl: CCNC(=O)c1cccc(C(C)C)c1, C[CH]NC(=O)c1cccc(C(C)C)c1 + [H], 387.6
- methylsulfonyl: CC(C)c1cccc(C(=O)NCS(C)(=O)=O)c1, CC(C)c1cccc(C(=O)N[CH]S(C)(=O)=O)c1 + [H], 388.4
- ethyl: CCCNC(=O)c1cccc(C(C)C)c1, CC[CH]NC(=O)c1cccc(C(C)C)c1 + [H], 388.9
- H: CNC(=O)c1cccc(C(C)C)c1, [CH2]NC(=O)c1cccc(C(C)C)c1 + [H], 390.2
- amino: CC(C)c1cccc(C(=O)NCN)c1, CC(C)c1cccc(C(=O)N[CH]N)c1 + [H], 390.7
- hydroxymethyl: CC(C)c1cccc(C(=O)NCCO)c1, CC(C)c1cccc(C(=O)N[CH]CO)c1 + [H], 391.2
- tert-butyl: CC(C)c1cccc(C(=O)NCC(C)(C)C)c1, CC(C)c1cccc(C(=O)N[CH]C(C)(C)C)c1 + [H], 393.2
- trifluoromethyl: CC(C)c1cccc(C(=O)NCC(F)(F)F)c1, CC(C)c1cccc(C(=O)N[CH]C(F)(F)F)c1 + [H], 393.6
- methoxy: COCNC(=O)c1cccc(C(C)C)c1, CO[CH]NC(=O)c1cccc(C(C)C)c1 + [H], 394.0
- isopropyl: CC(C)CNC(=O)c1cccc(C(C)C)c1, CC(C)[CH]NC(=O)c1cccc(C(C)C)c1 + [H], 394.5
- chloro: CC(C)c1cccc(C(=O)NCCl)c1, CC(C)c1cccc(C(=O)N[CH]Cl)c1 + [H], 394.6
- bromo: CC(C)c1cccc(C(=O)NCBr)c1, CC(C)c1cccc(C(=O)N[CH]Br)c1 + [H], 400.1
- acetoxy: CC(=O)OCNC(=O)c1cccc(C(C)C)c1, CC(=O)O[CH]NC(=O)c1cccc(C(C)C)c1 + [H], 408.8
- fluoro: CC(C)c1cccc(C(=O)NCF)c1, CC(C)c1cccc(C(=O)N[CH]F)c1 + [H], 411.7

- dimethylamino: CN(C)c1cccc(S(=O)(=O)NCN)c1, CN(C)c1c[c]cc(S(=O)(=O)NCN)c1 + [H], 471.0
- tert-butyl: CC(C)(C)c1cccc(S(=O)(=O)NCN)c1, CC(C)(C)c1c[c]cc(S(=O)(=O)NCN)c1 + [H], 471.1
- aminomethyl: NCNS(=O)(=O)c1cccc(CN)c1, NCNS(=O)(=O)c1c[c]cc(CN)c1 + [H], 472.3
- amino: NCNS(=O)(=O)c1cccc(N)c1, NCNS(=O)(=O)c1c[c]cc(N)c1 + [H], 472.4
- isopropyl: CC(C)c1cccc(S(=O)(=O)NCN)c1, CC(C)c1c[c]cc(S(=O)(=O)NCN)c1 + [H], 472.5
- cyclopropyl: NCNS(=O)(=O)c1cccc(C2CC2)c1, NCNS(=O)(=O)c1c[c]cc(C2CC2)c1 + [H], 472.6
- ethyl: CCc1cccc(S(=O)(=O)NCN)c1, CCc1c[c]cc(S(=O)(=O)NCN)c1 + [H], 472.6
- acetamido: CC(=O)Nc1cccc(S(=O)(=O)NCN)c1, CC(=O)Nc1c[c]cc(S(=O)(=O)NCN)c1 + [H], 472.8
- methyl: Cc1cccc(S(=O)(=O)NCN)c1, Cc1c[c]cc(S(=O)(=O)NCN)c1 + [H], 472.8
- methylthio: CSc1cccc(S(=O)(=O)NCN)c1, CSc1c[c]cc(S(=O)(=O)NCN)c1 + [H], 473.0
- methoxy: COc1cccc(S(=O)(=O)NCN)c1, COc1c[c]cc(S(=O)(=O)NCN)c1 + [H], 473.0
- phenyl: NCNS(=O)(=O)c1cccc(-c2ccccc2)c1, NCNS(=O)(=O)c1c[c]cc(-c2ccccc2)c1 + [H], 473.0
- vinyl: C=Cc1cccc(S(=O)(=O)NCN)c1, C=Cc1c[c]cc(S(=O)(=O)NCN)c1 + [H], 473.4
- hydroxy: NCNS(=O)(=O)c1cccc(O)c1, NCNS(=O)(=O)c1c[c]cc(O)c1 + [H], 473.4
- mercapto: NCNS(=O)(=O)c1cccc(S)c1, NCNS(=O)(=O)c1c[c]cc(S)c1 + [H], 473.6
- hydroxymethyl: NCNS(=O)(=O)c1cccc(CO)c1, NCNS(=O)(=O)c1c[c]cc(CO)c1 + [H], 473.6
- acetyl: CC(=O)c1cccc(S(=O)(=O)NCN)c1, CC(=O)c1c[c]cc(S(=O)(=O)NCN)c1 + [H], 473.7
- bromo: NCNS(=O)(=O)c1cccc(Br)c1, NCNS(=O)(=O)c1c[c]cc(Br)c1 + [H], 473.9
- chloro: NCNS(=O)(=O)c1cccc(Cl)c1, NCNS(=O)(=O)c1c[c]cc(Cl)c1 + [H], 474.3
- carbamoyl: NCNS(=O)(=O)c1cccc(C(N)=O)c1, NCNS(=O)(=O)c1c[c]cc(C(N)=O)c1 + [H], 474.3
- ethynyl: C#Cc1cccc(S(=O)(=O)NCN)c1, C#Cc1c[c]cc(S(=O)(=O)NCN)c1 + [H], 474.3
- formyl: NCNS(=O)(=O)c1cccc(C=O)c1, NCNS(=O)(=O)c1c[c]cc(C=O)c1 + [H], 474.3
- acetoxy: CC(=O)Oc1cccc(S(=O)(=O)NCN)c1, CC(=O)Oc1c[c]cc(S(=O)(=O)NCN)c1 + [H], 474.5
- fluoro: NCNS(=O)(=O)c1cccc(F)c1, NCNS(=O)(=O)c1c[c]cc(F)c1 + [H], 474.6
- methoxycarbonyl: COC(=O)c1cccc(S(=O)(=O)NCN)c1, COC(=O)c1c[c]cc(S(=O)(=O)NCN)c1 + [H], 474.8
- carboxy: NCNS(=O)(=O)c1cccc(C(=O)O)c1, NCNS(=O)(=O)c1c[c]cc(C(=O)O)c1 + [H], 475.4
- methylsulfonyl: CS(=O)(=O)c1cccc(S(=O)(=O)NCN)c1, CS(=O)(=O)c1c[c]cc(S(=O)(=O)NCN)c1 + [H], 475.6
- cyano: N#Cc1cccc(S(=O)(=O)NCN)c1, N#Cc1c[c]cc(S(=O)(=O)NCN)c1 + [H], 476.1
- trifluoromethyl: NCNS(=O)(=O)c1cccc(C(F)(F)F)c1, NCNS(=O)(=O)c1c[c]cc(C(F)(F)F)c1 + [H], 476.3
- nitro: NCNS(=O)(=O)c1cccc([N+](=O)[O-])c1, NCNS(=O)(=O)c1c[c]cc([N+](=O)[O-])c1 + [H], 476.6
- H: NCNS(=O)(=O)c1ccccc1, NCNS(=O)(=O)c1c[c]ccc1 + [H], 476.7